# Tautomeric equilibria (calculated, gas phase, 298.15 K, from a machine-learned potential, ±0.6 kcal/mol)

tautomer A: tautomer B | ΔH (A to B) (kcal/mol) | ΔG (A to B) (kcal/mol)
- O=C(NCBr)c1cccc(F)c1: OC(=NCBr)c1cccc(F)c1 | 11.4 | 11.6
- C=CCN(C)C(=O)CS: C=CCN(C)C(O)C=S | 26.7 | 27.1
- C=CCN(C)C(=O)CS: C=CCN(C)C(O)=CS | 17.9 | 18.4
- N#Cn1nc(CN)c(O)c1C#COC[N+](=O)[O-]: N#Cn1nc(CN)c(O)c1C#COC=[N+]([O-])O | 16.8 | 16.2
- N#Cn1nc(CN)c(O)c1C#COC[N+](=O)[O-]: N#CN1N=C(CN)C(=O)C1C#COC[N+](=O)[O-] | 17.0 | 16.1
- N#Cn1nc(CN)c(O)c1C#COC[N+](=O)[O-]: N#CN1N=C(CN)C(=O)C1C#COC=[N+]([O-])O | 33.9 | 32.2